Calculated geometry (isolated molecules, Å, at the energy minimum)

21
C7H8O6
C 0.550 -0.925 -0.388
C 1.129 -3.075 0.822
H 1.148 1.714 -2.097
C 1.453 -1.938 0.189
H -2.009 3.239 0.851
O -1.324 -3.142 0.863
O -0.140 -4.811 1.700
C -0.177 -3.735 1.158
H -1.974 4.535 -0.379
O 0.207 1.801 0.816
O 1.256 0.046 -0.976
O -0.664 -0.928 -0.374
H -1.175 -2.285 0.411
H -0.353 0.760 -2.081
H 2.501 -1.702 0.073
H -0.589 4.294 0.724
O -0.830 2.937 -0.830
C -1.386 3.809 0.168
C -0.051 1.970 -0.343
C 0.479 1.122 -1.481
H 1.951 -3.684 1.174
SMILES: COC(=O)COC(=O)/C=C\C(=O)O